Proton affinities of CC(=O)C=CC[N+](=O)[O-], computed (isolated molecules, 298.15 K, from a machine-learned potential, ±2 kJ/mol)

| ion formed | atom | proton affinity (kJ/mol) |
| --- | --- | --- |
| CC(=[OH+])C=CC[N+](=O)[O-] | O | 815.0 |